**Effects of one substituent (computed, isolated molecules, 298.15 K, from a machine-learned potential, ±2 kJ/mol)**

Bond dissociation enthalpy

substituent      molecule                  product                        bond dissociation enthalpy (kJ/mol)
bromo            CC(=O)CC(=O)OCBr          CC(=O)C[C]=O + [O]CBr          403
hydroxy          CC(=O)CC(=O)OCO           CC(=O)C[C]=O + [O]CO           414
amino            CC(=O)CC(=O)OCN           CC(=O)C[C]=O + NC[O]           415
tert-butyl       CC(=O)CC(=O)OCC(C)(C)C    CC(=O)C[C]=O + CC(C)(C)C[O]    416
trifluoromethyl  CC(=O)CC(=O)OCC(F)(F)F    CC(=O)C[C]=O + [O]CC(F)(F)F    417
aminomethyl      CC(=O)CC(=O)OCCN          CC(=O)C[C]=O + NCC[O]          418
vinyl            C=CCOC(=O)CC(C)=O         C=CC[O] + CC(=O)C[C]=O         418
allyl            C=CCCOC(=O)CC(C)=O        C=CCC[O] + CC(=O)C[C]=O        418
cyclopropyl      CC(=O)CC(=O)OCC1CC1       CC(=O)C[C]=O + [O]CC1CC1       419
methyl           CCOC(=O)CC(C)=O           CC[O] + CC(=O)C[C]=O           419
acetamido        CC(=O)CC(=O)OCNC(C)=O     CC(=O)C[C]=O + CC(=O)NC[O]     422
methylsulfonyl   CC(=O)CC(=O)OCS(C)(=O)=O  CC(=O)C[C]=O + CS(=O)(=O)C[O]  423

Deprotonation enthalpy

substituent      molecule                  product                      deprotonation enthalpy (kJ/mol)
nitro            NCN1CCC([N+](=O)[O-])CC1  NCN1CC[C-]([N+](=O)[O-])CC1  1481
formyl           NCN1CCC(C=O)CC1           NCN1CC[C-](C=O)CC1           1507
acetyl           CC(=O)C1CCN(CN)CC1        CC(=O)[C-]1CCN(CN)CC1        1526
carboxy          NCN1CCC(C(=O)O)CC1        NCN1CC[C-](C(=O)O)CC1        1528
methylsulfonyl   CS(=O)(=O)C1CCN(CN)CC1    CS(=O)(=O)[C-]1CCN(CN)CC1    1531
methoxycarbonyl  COC(=O)C1CCN(CN)CC1       COC(=O)[C-]1CCN(CN)CC1       1540
cyano            N#CC1CCN(CN)CC1           N#C[C-]1CCN(CN)CC1           1555
carbamoyl        NCN1CCC(C(N)=O)CC1        NCN1CC[C-](C(N)=O)CC1        1572